# Binding of pairs of molecules (calculated, isolated molecules, best geometry found, against the relaxed molecules far apart, ±0.1 kcal/mol)

| pair | interaction energy (kcal/mol) |
| --- | --- |
| CSC (dimethyl sulfide) with CCl (chloromethane) | -3.3 |

14
CSC and CCl, interaction energy -3.3 kcal/mol
C -0.050 -0.977 1.835
S -0.627 0.650 1.328
C 0.921 1.299 0.680
H 0.360 -1.518 0.984
H -0.910 -1.518 2.222
H 0.698 -0.892 2.620
H 0.721 2.303 0.313
H 1.673 1.355 1.465
H 1.283 0.680 -0.138
C -0.932 -0.180 -2.283
Cl 0.415 -1.324 -2.058
H -1.617 -0.298 -1.452
H -0.524 0.824 -2.287
H -1.409 -0.404 -3.229